Calculated conformers (isolated molecules, atoms numbered as in the SMILES, hydrogens last, ±0.004 eV)

**C=Cc1nc2ccc(C(=O)O)cc2[nH]1**

conformer	shape	energy above the lowest (eV)
1	C1-C2-C3-N4 -179°; C7-C8-C9-O10 180°; C8-C9-O11-H20 180°	0.000
2	C1-C2-C3-N4 0°; C7-C8-C9-O10 180°; C8-C9-O11-H20 180°	0.008
3	C1-C2-C3-N4 -179°; C7-C8-C9-O10 -1°; C8-C9-O11-H20 180°	0.008
4	C1-C2-C3-N4 0°; C7-C8-C9-O10 0°; C8-C9-O11-H20 -180°	0.016
5	C1-C2-C3-N4 177°; C7-C8-C9-O10 161°; C8-C9-O11-H20 -7°	0.248

**CN1[C@@H](CN)C[C@@H]2[C@H](F)C[C@@H]21**

conformer	shape	energy above the lowest (eV)
1	N2-C3-C4-N5 57°; C3-C4-N5-H18 -172°	0.000
2	N2-C3-C4-N5 54°; C3-C4-N5-H18 75°	0.012
3	N2-C3-C4-N5 -179°; C3-C4-N5-H18 172°	0.057
4	N2-C3-C4-N5 -87°; C3-C4-N5-H18 57°	0.127

**CN1[C@@H](CN)C[C@@H]2[C@H](F)C[C@H]21**

conformer	shape	energy above the lowest (eV)
1	N2-C3-C4-N5 62°; C3-C4-N5-H18 -63°	0.000
2	N2-C3-C4-N5 61°; C3-C4-N5-H18 67°	0.040
3	N2-C3-C4-N5 -53°; C3-C4-N5-H18 -177°	0.044
4	N2-C3-C4-N5 -172°; C3-C4-N5-H18 -174°	0.079
5	N2-C3-C4-N5 -169°; C3-C4-N5-H18 59°	0.088

**CN1[C@@H](CN)C[C@@H]2[C@H]1C[C@@H]2F**

conformer	shape	energy above the lowest (eV)
1	N2-C3-C4-N5 57°; C3-C4-N5-H18 -176°	0.000
2	N2-C3-C4-N5 54°; C3-C4-N5-H18 -41°	0.011
3	N2-C3-C4-N5 -178°; C3-C4-N5-H18 171°	0.041
4	N2-C3-C4-N5 -179°; C3-C4-N5-H18 59°	0.051
5	N2-C3-C4-N5 -176°; C3-C4-N5-H18 -173°	0.061

**CC(C)(C)c1cc(N)cc(Cl)c1O**

conformer	shape	energy above the lowest (eV)
1	C1-C2-C5-C6 119°; C6-C7-N8-H24 29°; C10-C12-O13-H27 0°	0.000
2	C1-C2-C5-C6 57°; C6-C7-N8-H24 -155°; C10-C12-O13-H27 0°	0.156
3	C1-C2-C5-C6 0°; C6-C7-N8-H24 30°; C10-C12-O13-H27 -178°	0.229

**CO/C(C[Si](C)(C)C)=N/CSC**

conformer	shape	energy above the lowest (eV)
1	C1-O2-C3-C4 -178°; O2-C3-C4-Si5 65°; C3-C4-Si5-C6 -94°; C3-N9-C10-S11 77°; N9-C10-S11-C12 60°	0.000
2	C1-O2-C3-C4 178°; O2-C3-C4-Si5 -84°; C3-C4-Si5-C6 179°; C3-N9-C10-S11 84°; N9-C10-S11-C12 61°	0.025
3	C1-O2-C3-C4 178°; O2-C3-C4-Si5 -82°; C3-C4-Si5-C6 -53°; C3-N9-C10-S11 82°; N9-C10-S11-C12 62°	0.027
4	C1-O2-C3-C4 -176°; O2-C3-C4-Si5 86°; C3-C4-Si5-C6 -171°; C3-N9-C10-S11 128°; N9-C10-S11-C12 62°	0.038
5	C1-O2-C3-C4 175°; O2-C3-C4-Si5 -88°; C3-C4-Si5-C6 143°; C3-N9-C10-S11 -113°; N9-C10-S11-C12 -62°	0.039